# Computed tautomeric equilibria (isolated molecules, 298.15 K, ±0.011 to 0.03 eV)

| tautomer A | tautomer B | ΔH (A to B) (eV) | ΔG (A to B) (eV) |
| --- | --- | --- | --- |
| SC=CCCl | S=CCCCl | 0.056 | 0.065 |
| C=Cc1c[nH]c2cc(C(N)=O)ccc12 | C=CC1=C2C=CC(C(=N)O)C=C2N=C1 | 1.913 | 1.916 |
| C=Cc1c[nH]c2cc(C(N)=O)ccc12 | C=CC1C=Nc2cc(C(N)=O)ccc21 | 0.610 | 0.610 |
| C=Cc1c[nH]c2cc(C(N)=O)ccc12 | C=CC1=C2C=CC(C(N)=O)C=C2N=C1 | 1.376 | 1.363 |
| C=Cc1c[nH]c2cc(C(N)=O)ccc12 | C=CC1=c2ccc(=C(N)O)cc2N=C1 | 1.527 | 1.519 |
| NC=CCc1ccccc1 | N=CCCc1ccccc1 | -0.071 | -0.084 |
| O=CC=NC(=O)Cc1ccco1 | O=CC=NC(O)=Cc1ccco1 | 0.112 | 0.161 |
| CC(=O)OC1CCN([N+](=O)[O-])C1 | C=C(O)OC1CCN([N+](=O)[O-])C1 | 1.142 | 1.169 |
| N#Cc1ccc(C2CC=CC(=O)C2)cc1 | N#Cc1ccc(C2C=CC=C(O)C2)cc1 | 0.428 | 0.443 |
| N#Cc1ccc(C2CC=CC(=O)C2)cc1 | N#Cc1ccc(C2C=CCC(=O)C2)cc1 | 0.124 | 0.114 |
| N#Cc1ccc(C2CC=CC(=O)C2)cc1 | N#Cc1ccc(C2C=CCC(O)=C2)cc1 | 0.436 | 0.434 |
| N#Cc1ccc(C2CC=CC(=O)C2)cc1 | N#Cc1ccc(C2C=C(O)C=CC2)cc1 | 0.489 | 0.496 |
| CCC(=O)C(=O)CBr | CC=C(O)C(=O)CBr | 0.084 | 0.106 |
| CCC(=O)C(=O)CBr | CC=C(O)C(O)=CBr | 0.570 | 0.577 |
| CCC(=O)C(=O)CBr | C=CC(O)=C(O)CBr | 0.584 | 0.628 |
| CCC(=O)C(=O)CBr | C=CC(O)C(O)=CBr | 0.948 | 0.978 |
| CN(CC(F)(F)F)C(=O)CC(N)=O | CN(CC(F)(F)F)C(=O)CC(=N)O | 0.602 | 0.617 |
| CN(CC(F)(F)F)C(=O)CC(N)=O | CN(CC(F)(F)F)C(=O)C=C(N)O | 0.275 | 0.317 |
| CN(CC(F)(F)F)C(=O)CC(N)=O | CN(CC(F)(F)F)C(O)=CC(N)=O | 0.283 | 0.325 |
| CN(CC(F)(F)F)C(=O)CC(N)=O | CN(CC(F)(F)F)C(O)=CC(=N)O | 0.898 | 0.949 |